## Calculated conformers (gas phase, atoms numbered as in the SMILES, hydrogens last, from a machine-learned potential, ±0.004 eV)

### C=C[C@H](N/C=C\C(F)(F)F)c1ccco1

conformer	shape	relative energy (eV)
1	C1-C2-C3-N4 3°; C2-C3-N4-C5 77°; C3-N4-C5-C6 -161°; C5-C6-C7-F8 -113°; C2-C3-C11-C12 24°	0.000
2	C1-C2-C3-N4 -12°; C2-C3-N4-C5 161°; C3-N4-C5-C6 157°; C5-C6-C7-F8 100°; C2-C3-C11-C12 122°	0.006
3	C1-C2-C3-N4 -126°; C2-C3-N4-C5 56°; C3-N4-C5-C6 159°; C5-C6-C7-F8 -126°; C2-C3-C11-C12 96°	0.029
4	C1-C2-C3-N4 2°; C2-C3-N4-C5 75°; C3-N4-C5-C6 -161°; C5-C6-C7-F8 7°; C2-C3-C11-C12 -113°	0.029
5	C1-C2-C3-N4 135°; C2-C3-N4-C5 -56°; C3-N4-C5-C6 -160°; C5-C6-C7-F8 -113°; C2-C3-C11-C12 -113°	0.037

### COC(=O)c1cc(C)nc(N)c1

conformer	shape	relative energy (eV)
1	C1-O2-C3-O4 0°; O2-C3-C5-C6 0°; N9-C10-N11-H20 155°	0.000
2	C1-O2-C3-O4 0°; O2-C3-C5-C6 179°; N9-C10-N11-H20 -18°	0.006
3	C1-O2-C3-O4 1°; O2-C3-C5-C6 -1°; N9-C10-N11-H20 -155°	0.022

### CS(=O)(=O)CC(=O)/C=C(/O)[N+](=O)[O-]

conformer	shape	relative energy (eV)
1	C1-S2-C5-C6 72°; S2-C5-C6-O7 -84°; C5-C6-C8-C9 79°; C8-C9-O10-H20 -179°; C8-C9-N11-O12 180°; hydrogen bond O10-H···O12 1.94 Å	0.000
2	C1-S2-C5-C6 67°; S2-C5-C6-O7 -103°; C5-C6-C8-C9 -114°; C8-C9-O10-H20 -177°; C8-C9-N11-O12 179°; hydrogen bond O10-H···O12 1.90 Å	0.071
3	C1-S2-C5-C6 -169°; S2-C5-C6-O7 151°; C5-C6-C8-C9 -63°; C8-C9-O10-H20 -176°; C8-C9-N11-O12 -7°; hydrogen bond O10-H···O13 1.93 Å	0.075

### CS(=O)(=O)CC(=O)/C=C(\O)[N+](=O)[O-]

conformer	shape	relative energy (eV)
1	C1-S2-C5-C6 69°; S2-C5-C6-O7 -87°; C5-C6-C8-C9 -180°; C8-C9-O10-H20 0°; C8-C9-N11-O12 3°; hydrogen bond O10-H···O7 1.66 Å	0.000
2	C1-S2-C5-C6 171°; S2-C5-C6-O7 -118°; C5-C6-C8-C9 180°; C8-C9-O10-H20 0°; C8-C9-N11-O12 3°; hydrogen bond O10-H···O7 1.67 Å	0.076
3	C1-S2-C5-C6 -70°; S2-C5-C6-O7 90°; C5-C6-C8-C9 -2°; C8-C9-O10-H20 176°; C8-C9-N11-O12 2°; hydrogen bond O10-H···O13 1.87 Å	0.130

### O=C(/C=C/C(F)F)OCc1cccs1

conformer	shape	relative energy (eV)
1	O1-C2-C3-C4 -1°; C3-C4-C5-F6 121°; O1-C2-O8-C9 -2°; C2-O8-C9-C10 -83°; O8-C9-C10-C11 92°	0.000
2	O1-C2-C3-C4 -176°; C3-C4-C5-F6 -121°; O1-C2-O8-C9 4°; C2-O8-C9-C10 82°; O8-C9-C10-C11 -95°	0.015
3	O1-C2-C3-C4 0°; C3-C4-C5-F6 127°; O1-C2-O8-C9 -1°; C2-O8-C9-C10 -179°; O8-C9-C10-C11 -106°	0.039
4	O1-C2-C3-C4 179°; C3-C4-C5-F6 119°; O1-C2-O8-C9 0°; C2-O8-C9-C10 179°; O8-C9-C10-C11 106°	0.044
5	O1-C2-C3-C4 -180°; C3-C4-C5-F6 -125°; O1-C2-O8-C9 -1°; C2-O8-C9-C10 -177°; O8-C9-C10-C11 -106°	0.057

### O=C(/C=C\C(F)F)OCc1cccs1

conformer	shape	relative energy (eV)
1	O1-C2-C3-C4 -3°; C3-C4-C5-F6 121°; O1-C2-O8-C9 3°; C2-O8-C9-C10 82°; O8-C9-C10-C11 -95°	0.000
2	O1-C2-C3-C4 0°; C3-C4-C5-F6 -121°; O1-C2-O8-C9 3°; C2-O8-C9-C10 83°; O8-C9-C10-C11 -93°	0.000
3	O1-C2-C3-C4 2°; C3-C4-C5-F6 -119°; O1-C2-O8-C9 -2°; C2-O8-C9-C10 -83°; O8-C9-C10-C11 90°	0.001
4	O1-C2-C3-C4 4°; C3-C4-C5-F6 -120°; O1-C2-O8-C9 0°; C2-O8-C9-C10 -85°; O8-C9-C10-C11 -104°	0.002
5	O1-C2-C3-C4 -2°; C3-C4-C5-F6 -128°; O1-C2-O8-C9 0°; C2-O8-C9-C10 179°; O8-C9-C10-C11 105°	0.033